Distorted molecules, computed positions (Å), displacements from the relaxed shape (Å), forces (eV/Å, ±0.009) and work on the way back, half of force times distance (eV). Atoms in the order of the SMILES, hydrogens last

# C=C(/C=C\C(F)(F)F)SC

atom x y z dx dy dz Fx Fy Fz work
C1 -1.057 -0.846 0.194 -0.101 0.032 -0.061 2.502 0.467 -1.327 0.078
C2 -0.078 -0.326 -0.565 -0.120 0.059 -0.078 1.058 -3.874 0.669 0.204
C3 -0.185 0.913 -1.204 -0.147 -0.018 -0.055 3.123 -1.813 -3.901 0.106
C4 -0.309 2.010 -0.577 0.014 -0.098 0.010 -1.535 8.606 0.924 0.428
C5 -0.555 2.398 0.938 0.011 0.038 0.070 -3.389 -2.056 -5.570 0.253
F6 0.102 1.608 1.615 -0.106 -0.027 -0.059 4.418 -2.323 4.146 0.325
F7 -1.817 2.086 1.270 0.024 -0.035 0.050 -1.695 0.611 -0.018 0.031
F8 -0.393 3.646 1.169 -0.065 -0.003 0.022 0.923 1.831 0.575 0.026
S9 1.569 -1.193 -1.013 0.025 0.012 -0.137 -2.259 0.171 0.747 0.078
C10 1.313 -2.781 -0.193 -0.010 0.005 -0.133 -1.116 1.510 3.464 0.221
H11 -1.845 -0.242 0.410 0.007 0.053 0.006 -2.311 1.586 0.300 -0.035
H12 -1.031 -1.745 0.689 -0.122 0.108 -0.027 0.363 -2.012 0.858 0.142
H13 0.341 0.908 -2.258 0.168 -0.022 -0.045 -1.757 0.330 1.698 0.189
H14 -0.352 3.028 -1.186 0.034 0.032 0.012 0.360 -2.241 1.059 0.023
H15 2.147 -3.367 -0.237 -0.079 -0.010 0.028 2.696 -1.170 -0.777 0.112
H16 1.263 -2.671 0.991 0.044 -0.016 -0.023 -0.421 0.169 -2.377 -0.017
H17 0.531 -3.431 -0.517 0.069 -0.117 -0.055 -0.960 0.207 -0.466 0.032

Sum of the work: 2.199 eV. Energy above the relaxed shape: 2.230 eV

# FC(F)(F)O[C@@H]1CCC=C[C@H]1[SiH3]

atom x y z dx dy dz Fx Fy Fz work
F1 -1.019 0.881 3.585 0.019 -0.029 -0.008 -3.491 2.210 3.865 0.081
C2 -0.264 0.211 2.931 -0.091 -0.087 0.128 6.071 3.127 -8.454 0.953
F3 -0.315 -1.031 2.999 0.007 -0.005 0.033 -0.315 -3.247 1.474 -0.031
F4 1.115 0.645 3.163 0.052 0.057 -0.075 -2.429 -1.160 0.572 0.118
O5 -0.466 0.618 1.498 -0.084 -0.077 -0.051 1.683 -1.687 3.449 0.094
C6 0.549 -0.024 0.660 0.084 -0.087 0.117 -7.831 3.266 -6.456 0.849
C7 0.886 1.140 -0.388 -0.035 -0.036 -0.007 3.452 0.257 5.003 0.083
C8 -0.161 1.844 -1.026 0.108 -0.031 0.005 -4.472 4.870 -1.774 0.321
C9 -1.214 0.963 -1.596 0.065 0.071 -0.052 1.537 -5.032 2.972 0.206
C10 -1.246 -0.404 -1.205 0.065 -0.016 -0.040 -2.080 2.284 -1.929 0.047
C11 -0.363 -1.097 -0.262 -0.026 -0.099 -0.063 1.813 0.693 2.209 0.127
Si12 0.770 -2.320 -1.119 0.005 -0.072 -0.032 1.379 3.464 0.672 0.132
H13 1.300 -0.545 1.005 -0.019 -0.167 -0.054 3.895 -1.860 2.734 -0.044
H14 1.507 0.747 -1.115 -0.046 0.017 0.037 1.657 -0.895 -1.264 0.069
H15 1.455 1.946 0.249 -0.074 0.061 0.070 -0.453 -1.611 -1.236 0.076
H16 -0.685 2.634 -0.248 0.065 0.095 0.060 1.065 -1.837 -1.835 0.108
H17 0.144 2.570 -1.956 0.063 0.061 -0.111 -0.007 -1.639 2.384 0.183
H18 -2.011 1.258 -2.165 0.019 0.002 0.068 -1.559 1.124 -1.507 0.065
H19 -2.103 -1.053 -1.621 -0.029 -0.010 -0.053 1.361 1.144 0.551 0.040
H20 -0.951 -1.655 0.494 -0.067 -0.065 -0.047 0.094 0.150 -0.433 -0.002
H21 1.598 -3.012 -0.213 -0.032 -0.075 -0.108 0.920 -0.596 1.065 0.050
H22 0.023 -3.221 -1.730 0.117 0.013 0.038 -2.201 -2.719 -2.116 0.187
H23 1.615 -1.520 -2.054 -0.001 0.053 0.033 -0.093 -0.307 0.054 0.007

Sum of the work: 3.716 eV. Energy above the relaxed shape: 3.799 eV

# COO[C@@H]1CCC[C@@H]1C1CC1

atom x y z dx dy dz Fx Fy Fz work
C1 -1.934 -2.870 -0.564 -0.043 0.025 -0.025 4.882 1.618 1.659 0.105
O2 -2.155 -1.486 -0.740 0.002 0.046 0.056 -1.246 -0.715 -0.537 0.033
O3 -0.890 -0.877 -0.850 -0.040 0.016 -0.061 0.761 0.952 1.226 0.045
C4 -0.892 0.152 0.229 -0.004 0.073 -0.022 -0.787 -4.059 1.371 0.162
C5 -1.846 1.240 -0.163 -0.036 0.006 -0.059 1.905 0.197 2.669 0.112
C6 -0.993 1.999 -1.130 0.028 -0.062 0.009 -1.670 4.457 -2.497 0.173
C7 0.453 1.623 -1.037 -0.007 -0.026 -0.069 0.375 0.997 3.023 0.119
C8 0.472 0.701 0.209 -0.024 -0.025 -0.049 1.391 2.489 2.328 0.105
C9 1.679 -0.220 0.297 0.023 0.006 -0.008 -0.834 0.381 0.481 0.010
C10 2.082 -0.858 1.600 0.011 -0.049 -0.026 -1.218 2.942 1.978 0.104
C11 2.925 0.348 0.953 -0.010 0.123 0.002 1.289 -7.139 -2.580 0.448
H12 -2.818 -3.326 -0.577 0.046 0.054 -0.027 -3.615 -1.699 -0.063 0.128
H13 -1.247 -3.292 -1.296 0.009 0.027 0.021 -0.222 0.206 -0.393 0.002
H14 -1.398 -3.032 0.428 0.021 -0.006 -0.007 -0.807 0.097 -0.902 0.006
H15 -1.112 -0.396 1.279 0.026 0.021 0.087 0.230 1.033 -2.423 0.092
H16 -2.754 0.843 -0.495 0.017 -0.038 -0.024 -1.297 -0.308 -0.553 -0.001
H17 -1.960 1.746 0.825 0.032 -0.071 0.025 -0.430 0.264 -0.909 0.028
H18 -1.349 1.844 -2.177 0.013 0.004 -0.030 0.143 0.010 0.776 0.011
H19 -1.124 3.197 -1.003 0.041 0.069 -0.026 0.232 -2.698 -0.141 0.086
H20 1.093 2.503 -0.856 -0.031 0.000 -0.014 -0.128 -0.481 -0.316 -0.004
H21 0.787 1.085 -1.848 -0.017 -0.011 -0.006 0.734 -1.047 -1.920 -0.005
H22 0.489 1.412 1.192 -0.034 0.070 0.027 0.076 -1.416 -2.060 0.079
H23 1.712 -0.837 -0.594 -0.040 0.037 -0.039 0.648 0.003 0.036 0.014
H24 2.419 -1.865 1.746 -0.006 -0.037 0.098 0.457 -0.134 -0.554 0.026
H25 1.513 -0.492 2.564 -0.003 0.010 0.063 0.920 -0.738 -2.116 0.072
H26 2.939 1.197 1.467 -0.012 -0.020 0.090 -0.072 3.417 1.752 -0.045
H27 3.916 -0.096 0.545 0.046 0.004 0.023 -1.717 1.369 0.667 0.029

Sum of the work: 1.932 eV. Energy above the relaxed shape: 2.006 eV

# CC(=O)CCC(=O)/C=C(/O)Cl

atom x y z dx dy dz Fx Fy Fz work
C1 -0.090 -1.495 -2.932 -0.019 -0.034 -0.008 0.863 0.778 0.107 0.022
C2 -0.642 -1.392 -1.526 -0.008 -0.008 0.008 2.186 -0.490 -1.349 0.012
O3 -1.761 -1.071 -1.323 0.022 -0.001 -0.009 -2.474 0.680 0.621 0.030
C4 0.313 -1.712 -0.422 0.004 0.028 -0.024 -1.506 -1.521 1.394 0.041
C5 -0.013 -0.951 0.845 0.002 0.004 -0.009 0.056 0.252 -0.047 -0.001
C6 0.268 0.535 0.645 0.013 0.012 -0.009 -0.317 0.086 0.627 0.004
O7 0.704 0.946 -0.414 0.000 0.004 -0.017 -0.086 0.063 0.374 0.003
C8 -0.060 1.393 1.845 0.002 0.025 0.031 0.989 -1.379 -3.017 0.063
C9 0.095 2.691 1.863 0.005 -0.005 -0.028 -0.425 2.057 1.607 0.029
O10 -0.261 3.400 2.980 -0.020 0.039 -0.030 -0.595 -3.835 0.176 0.071
Cl11 0.682 3.710 0.658 -0.019 0.017 0.019 0.330 0.132 -0.780 0.009
H12 0.482 -2.425 -3.065 0.027 -0.021 0.008 -0.424 0.195 -0.140 0.008
H13 -0.883 -1.322 -3.663 -0.021 0.025 -0.005 0.208 -0.353 0.095 0.007
H14 0.665 -0.670 -3.036 0.006 -0.012 0.001 -0.611 -0.615 0.094 -0.002
H15 0.216 -2.810 -0.221 0.020 0.001 -0.008 -0.053 0.706 -0.164 0.000
H16 1.303 -1.575 -0.699 -0.034 -0.007 0.012 1.808 0.446 -0.690 0.036
H17 -1.065 -1.082 1.109 0.002 -0.009 -0.009 0.026 0.099 -0.038 0.000
H18 0.569 -1.316 1.694 -0.001 -0.016 -0.015 0.047 0.062 -0.011 0.000
H19 -0.442 0.910 2.672 0.024 0.020 -0.023 -0.730 -0.751 1.643 0.035
H20 -0.072 4.274 2.838 0.003 -0.024 -0.039 0.706 3.388 -0.506 0.030

Sum of the work: 0.399 eV. Energy above the relaxed shape: 0.397 eV